Calculated positions (Å), relaxed molecules. Atoms in the order of the SMILES, hydrogens last

# C=C(/C=C\CC(C)=O)c1ccc(OC)cc1

Bonds of each atom but hydrogen, with their lengths:
C1: C2 1.342, H17 1.081, H18 1.082
C2: C1 1.342, C3 1.477, C9 1.483
C3: C2 1.477, C4 1.340, H19 1.084
C4: C3 1.340, C5 1.494, H20 1.082
C5: C4 1.494, C6 1.519, H21 1.089, H22 1.097
C6: C5 1.519, C7 1.505, O8 1.211
C7: C6 1.505, H23 1.090, H24 1.092, H25 1.086
O8: C6 1.211
C9: C2 1.483, C10 1.392, C16 1.400
C10: C9 1.392, C11 1.394, H26 1.081
C11: C10 1.394, C12 1.391, H27 1.080
C12: C11 1.391, O13 1.359, C15 1.397
O13: C12 1.359, C14 1.414
C14: O13 1.414, H28 1.091, H29 1.092, H30 1.085
C15: C12 1.397, C16 1.384, H31 1.080
C16: C9 1.400, C15 1.384, H32 1.082

Angles: C1–C2–C3 120°, C1–C2–C9 121°, C3–C2–C9 120°, C2–C3–C4 128°, C3–C4–C5 127°, C4–C5–C6 114°, C5–C6–C7 115°, C5–C6–O8 122°, C7–C6–O8 122°, C2–C9–C10 121°, C2–C9–C16 121°, C10–C9–C16 118°, C9–C10–C11 122°, C10–C11–C12 120°, C11–C12–O13 124°, C11–C12–C15 120°, O13–C12–C15 116°, C12–O13–C14 117°, C12–C15–C16 120°, C9–C16–C15 121°

C3=C4 Z: C2 and C5 on the same side

Positions:
C1 -1.742 3.277 -0.788
C2 -1.581 1.950 -0.664
C3 -2.743 1.055 -0.834
C4 -2.987 -0.098 -0.197
C5 -2.166 -0.707 0.893
C6 -1.422 -1.967 0.484
C7 -0.404 -2.465 1.474
O8 -1.634 -2.532 -0.566
C9 -0.237 1.370 -0.425
C10 0.168 0.221 -1.099
C11 1.437 -0.325 -0.913
C12 2.323 0.283 -0.030
O13 3.575 -0.172 0.239
C14 3.990 -1.337 -0.447
C15 1.933 1.435 0.657
C16 0.671 1.968 0.457
H17 -0.904 3.956 -0.714
H18 -2.719 3.702 -0.975
H19 -3.484 1.395 -1.549
H20 -3.882 -0.640 -0.473
H21 -1.449 -0.003 1.313
H22 -2.823 -1.000 1.721
H23 -0.848 -2.558 2.465
H24 0.404 -1.734 1.545
H25 -0.006 -3.422 1.151
H26 -0.518 -0.268 -1.777
H27 1.706 -1.219 -1.455
H28 3.985 -1.183 -1.527
H29 3.352 -2.188 -0.200
H30 5.004 -1.535 -0.114
H31 2.631 1.890 1.344
H32 0.373 2.850 1.008

# O=C(/C=C(/O)CF)CCl

Bonds of each atom but hydrogen, with their lengths:
O1: C2 1.224
C2: O1 1.224, C3 1.449, C8 1.520
C3: C2 1.449, C4 1.348, H10 1.078
C4: C3 1.348, O5 1.337, C6 1.509
O5: C4 1.337, H11 0.965
C6: C4 1.509, F7 1.394, H12 1.086, H13 1.086
F7: C6 1.394
C8: C2 1.520, Cl9 1.780, H14 1.089, H15 1.084
Cl9: C8 1.780

Angles: O1–C2–C3 124°, O1–C2–C8 118°, C3–C2–C8 119°, C2–C3–C4 121°, C3–C4–O5 120°, C3–C4–C6 125°, O5–C4–C6 116°, C4–C6–F7 108°, C2–C8–Cl9 114°

C3=C4 E: C2 and O5 on opposite sides

Positions:
O1 -0.313 -0.972 1.388
C2 -0.953 -0.440 0.490
C3 -0.350 0.316 -0.589
C4 0.984 0.501 -0.643
O5 1.518 1.188 -1.658
C6 1.966 -0.020 0.378
F7 3.241 0.402 0.003
C8 -2.459 -0.645 0.483
Cl9 -3.374 0.791 -0.035
H10 -0.968 0.745 -1.361
H11 2.472 1.233 -1.519
H12 1.752 0.367 1.370
H13 1.961 -1.105 0.415
H14 -2.706 -1.452 -0.205
H15 -2.774 -0.908 1.486

# C#CC/C=C\OCCC(C)=O

Bonds of each atom but hydrogen, with their lengths:
C1: C2 1.206, H12 1.061
C2: C1 1.206, C3 1.465
C3: C2 1.465, C4 1.502, H13 1.089, H14 1.091
C4: C3 1.502, C5 1.332, H15 1.081
C5: C4 1.332, O6 1.364, H16 1.084
O6: C5 1.364, C7 1.424
C7: O6 1.424, C8 1.519, H17 1.086, H18 1.092
C8: C7 1.519, C9 1.522, H19 1.091, H20 1.094
C9: C8 1.522, C10 1.500, O11 1.211
C10: C9 1.500, H21 1.086, H22 1.093, H23 1.091
O11: C9 1.211

Angles: C1–C2–C3 178°, C2–C3–C4 112°, C3–C4–C5 124°, C4–C5–O6 122°, C5–O6–C7 114°, O6–C7–C8 111°, C7–C8–C9 113°, C8–C9–C10 117°, C8–C9–O11 120°, C10–C9–O11 123°

C4=C5 Z: C3 and O6 on the same side

Positions:
C1 2.737 0.514 2.156
C2 1.744 -0.167 2.218
C3 0.515 -0.963 2.278
C4 -0.690 -0.145 1.909
C5 -1.460 -0.397 0.852
O6 -1.256 -1.481 0.050
C7 -1.506 -1.239 -1.331
C8 -0.366 -0.459 -1.962
C9 -0.400 1.025 -1.626
C10 0.915 1.682 -1.326
O11 -1.449 1.631 -1.625
H12 3.616 1.107 2.113
H13 0.599 -1.812 1.602
H14 0.407 -1.365 3.287
H15 -0.943 0.706 2.525
H16 -2.301 0.232 0.583
H17 -1.594 -2.221 -1.787
H18 -2.445 -0.696 -1.456
H19 0.588 -0.903 -1.675
H20 -0.447 -0.526 -3.051
H21 0.787 2.755 -1.220
H22 1.315 1.262 -0.400
H23 1.633 1.462 -2.117

# O=[N+]([O-])[C@@H]1CC[C@@H]1c1ccccc1

Bonds of each atom but hydrogen, with their lengths:
O1: N2 1.221
N2: O1 1.221, O3 1.224, C4 1.488
O3: N2 1.224
C4: N2 1.488, C5 1.532, C7 1.566, H14 1.083
C5: C4 1.532, C6 1.545, H15 1.088, H16 1.085
C6: C5 1.545, C7 1.548, H17 1.086, H18 1.087
C7: C4 1.566, C6 1.548, C8 1.497, H19 1.090
C8: C7 1.497, C9 1.397, C13 1.395
C9: C8 1.397, C10 1.388, H20 1.083
C10: C9 1.388, C11 1.391, H21 1.082
C11: C10 1.391, C12 1.389, H22 1.080
C12: C11 1.389, C13 1.390, H23 1.082
C13: C8 1.395, C12 1.390, H24 1.081

Angles: O1–N2–O3 125°, O1–N2–C4 116°, O3–N2–C4 119°, N2–C4–C5 114°, N2–C4–C7 110°, C5–C4–C7 89°, C4–C5–C6 90°, C5–C6–C7 89°, C4–C7–C6 88°, C4–C7–C8 120°, C6–C7–C8 123°, C7–C8–C9 119°, C7–C8–C13 122°, C9–C8–C13 119°, C8–C9–C10 121°, C9–C10–C11 120°, C10–C11–C12 120°, C11–C12–C13 120°, C8–C13–C12 121°

Positions:
O1 -0.718 2.410 1.097
N2 -1.307 1.342 1.162
O3 -1.434 0.671 2.178
C4 -1.841 0.802 -0.118
C5 -2.880 -0.309 0.068
C6 -1.761 -1.363 -0.082
C7 -0.861 -0.269 -0.705
C8 0.606 -0.174 -0.422
C9 1.444 0.429 -1.363
C10 2.805 0.563 -1.123
C11 3.351 0.092 0.066
C12 2.526 -0.507 1.010
C13 1.163 -0.638 0.770
H14 -2.061 1.670 -0.728
H15 -3.571 -0.310 -0.772
H16 -3.431 -0.293 1.003
H17 -1.400 -1.688 0.889
H18 -1.962 -2.231 -0.705
H19 -1.016 -0.248 -1.784
H20 1.022 0.796 -2.290
H21 3.438 1.032 -1.864
H22 4.410 0.193 0.254
H23 2.943 -0.875 1.938
H24 0.534 -1.097 1.520

# C[C@@H]1N[C@@H]1CN

Bonds of each atom but hydrogen, with their lengths:
C1: C2 1.500, H7 1.087, H8 1.090, H9 1.090
C2: C1 1.500, N3 1.473, C4 1.479, H10 1.085
N3: C2 1.473, C4 1.475, H11 1.012
C4: C2 1.479, N3 1.475, C5 1.499, H12 1.084
C5: C4 1.499, N6 1.461, H13 1.093, H14 1.092
N6: C5 1.461, H15 1.013, H16 1.010

Angles: C1–C2–N3 117°, C1–C2–C4 124°, N3–C2–C4 60°, C2–N3–C4 60°, C2–C4–N3 60°, C2–C4–C5 124°, N3–C4–C5 115°, C4–C5–N6 108°

Positions:
C1 1.281 1.300 -0.982
C2 0.653 -0.049 -1.175
N3 -0.819 -0.108 -1.152
C4 -0.041 -0.808 -0.112
C5 -0.246 -0.307 1.286
N6 -1.528 -0.812 1.773
H7 0.697 1.906 -0.294
H8 1.328 1.830 -1.933
H9 2.295 1.206 -0.594
H10 1.137 -0.666 -1.925
H11 -1.155 -0.771 -1.839
H12 -0.005 -1.889 -0.186
H13 -0.175 0.784 1.297
H14 0.545 -0.699 1.928
H15 -2.265 -0.428 1.193
H16 -1.700 -0.490 2.715

# C=C/C=C\c1cccc(C(C)=O)c1

Bonds of each atom but hydrogen, with their lengths:
C1: C2 1.340, H14 1.080, H15 1.082
C2: C1 1.340, C3 1.453, H16 1.081
C3: C2 1.453, C4 1.347, H17 1.084
C4: C3 1.347, C5 1.470, H18 1.084
C5: C4 1.470, C6 1.398, C13 1.398
C6: C5 1.398, C7 1.390, H19 1.082
C7: C6 1.390, C8 1.387, H20 1.081
C8: C7 1.387, C9 1.396, H21 1.080
C9: C8 1.396, C10 1.496, C13 1.393
C10: C9 1.496, C11 1.508, O12 1.214
C11: C10 1.508, H22 1.084, H23 1.090, H24 1.090
O12: C10 1.214
C13: C5 1.398, C9 1.393, H25 1.082

Angles: C1–C2–C3 123°, C2–C3–C4 127°, C3–C4–C5 127°, C4–C5–C6 120°, C4–C5–C13 122°, C6–C5–C13 118°, C5–C6–C7 121°, C6–C7–C8 120°, C7–C8–C9 120°, C8–C9–C10 119°, C8–C9–C13 120°, C10–C9–C13 122°, C9–C10–C11 119°, C9–C10–O12 121°, C11–C10–O12 121°, C5–C13–C9 121°

C3=C4 Z: C2 and C5 on the same side

Positions:
C1 2.372 2.141 -2.209
C2 1.882 1.450 -1.171
C3 1.884 1.966 0.187
C4 1.314 1.396 1.266
C5 0.489 0.180 1.289
C6 0.627 -0.728 2.343
C7 -0.135 -1.890 2.390
C8 -1.064 -2.155 1.395
C9 -1.241 -1.246 0.350
C10 -2.273 -1.546 -0.690
C11 -2.483 -0.551 -1.804
O12 -2.924 -2.569 -0.636
C13 -0.469 -0.087 0.306
H14 2.384 1.726 -3.206
H15 2.772 3.138 -2.077
H16 1.494 0.454 -1.335
H17 2.439 2.885 0.340
H18 1.487 1.861 2.230
H19 1.348 -0.522 3.123
H20 -0.004 -2.586 3.207
H21 -1.672 -3.048 1.413
H22 -3.254 -0.928 -2.467
H23 -2.787 0.415 -1.400
H24 -1.560 -0.396 -2.363
H25 -0.622 0.638 -0.482